**Conformers of C[S@@](=O)C(=O)C(=O)CN (computed, gas phase, atoms numbered as in the SMILES, hydrogens last, ±0.4 kJ/mol)**

| conformer | shape | energy above the lowest (kJ/mol) |
| --- | --- | --- |
| 1 | C1-S2-C4-O5 51°; S2-C4-C6-O7 -87°; C4-C6-C8-N9 -25°; C6-C8-N9-H15 165°; hydrogen bond N9-H···O3 2.19 Å | 0.00 |
| 2 | C1-S2-C4-O5 77°; S2-C4-C6-O7 96°; C4-C6-C8-N9 20°; C6-C8-N9-H15 -157°; hydrogen bond N9-H···O3 2.28 Å | 0.84 |
| 3 | C1-S2-C4-O5 90°; S2-C4-C6-O7 83°; C4-C6-C8-N9 -178°; C6-C8-N9-H15 -60° | 9.97 |
| 4 | C1-S2-C4-O5 -114°; S2-C4-C6-O7 1°; C4-C6-C8-N9 168°; C6-C8-N9-H15 40° | 11.16 |